Computed bond dissociation enthalpy by substituent (isolated molecules, 298.15 K, from a machine-learned potential, ±2 kJ/mol)

substituent: molecule; product; bond dissociation enthalpy (kJ/mol)
H: CCC(=O)C(C)=O; [CH2]C(=O)C(=O)CC + [H]; 398
allyl: C=CCCC(=O)C(=O)CC; C=CC[CH]C(=O)C(=O)CC + [H]; 378
hydroxy: CCC(=O)C(=O)CO; CCC(=O)C(=O)[CH]O + [H]; 325
dimethylamino: CCC(=O)C(=O)CN(C)C; CCC(=O)C(=O)[CH]N(C)C + [H]; 297
2-hydroxyethyl: CCC(=O)C(=O)CCCO; CCC(=O)C(=O)[CH]CCO + [H]; 382
bromo: CCC(=O)C(=O)CBr; CCC(=O)C(=O)[CH]Br + [H]; 375
carboxymethyl: CCC(=O)C(=O)CCC(=O)O; CCC(=O)C(=O)[CH]CC(=O)O + [H]; 387
2-oxopropyl: CCC(=O)C(=O)CCC(C)=O; CCC(=O)C(=O)[CH]CC(C)=O + [H]; 389

acetyl: CC(=O)CNC(=O)C(N)S(C)(=O)=O; CC(=O)CNC(=O)C([NH])S(C)(=O)=O + [H]; 430
mercapto: CS(=O)(=O)C(N)C(=O)NCS; CS(=O)(=O)C([NH])C(=O)NCS + [H]; 438
methoxy: COCNC(=O)C(N)S(C)(=O)=O; COCNC(=O)C([NH])S(C)(=O)=O + [H]; 428
benzyl: CS(=O)(=O)C(N)C(=O)NCCc1ccccc1; CS(=O)(=O)C([NH])C(=O)NCCc1ccccc1 + [H]; 424
ethyl: CCCNC(=O)C(N)S(C)(=O)=O; CCCNC(=O)C([NH])S(C)(=O)=O + [H]; 427
fluoro: CS(=O)(=O)C(N)C(=O)NCF; CS(=O)(=O)C([NH])C(=O)NCF + [H]; 429
amino: CS(=O)(=O)C(N)C(=O)NCN; CS(=O)(=O)C([NH])C(=O)NCN + [H]; 427
dimethylamino: CN(C)CNC(=O)C(N)S(C)(=O)=O; CN(C)CNC(=O)C([NH])S(C)(=O)=O + [H]; 427

mercapto: O=C(O)CNC(=O)OCS; O=C(O)[CH]NC(=O)OCS + [H]; 352
methoxycarbonyl: COC(=O)COC(=O)NCC(=O)O; COC(=O)COC(=O)N[CH]C(=O)O + [H]; 351
acetoxy: CC(=O)OCOC(=O)NCC(=O)O; CC(=O)OCOC(=O)N[CH]C(=O)O + [H]; 357
acetamido: CC(=O)NCOC(=O)NCC(=O)O; CC(=O)NCOC(=O)N[CH]C(=O)O + [H]; 351
amino: NCOC(=O)NCC(=O)O; NCOC(=O)N[CH]C(=O)O + [H]; 346
tert-butyl: CC(C)(C)COC(=O)NCC(=O)O; CC(C)(C)COC(=O)N[CH]C(=O)O + [H]; 349
methylsulfonyl: CS(=O)(=O)COC(=O)NCC(=O)O; CS(=O)(=O)COC(=O)N[CH]C(=O)O + [H]; 360
acetyl: CC(=O)COC(=O)NCC(=O)O; CC(=O)COC(=O)N[CH]C(=O)O + [H]; 351